Effects of one substituent (computed, gas phase, 298.15 K, ±0.5 kcal/mol):

Bond dissociation enthalpy:

substituent: molecule; product; bond dissociation enthalpy (kcal/mol)
- dimethylamino: CN(C)COC(=O)CC(C)(C)C; CN(C)CO[C]=O + [CH2]C(C)(C)C; 91.8
- amino: CC(C)(C)CC(=O)OCN; [CH2]C(C)(C)C + NCO[C]=O; 92.2
- methoxy: COCOC(=O)CC(C)(C)C; COCO[C]=O + [CH2]C(C)(C)C; 92.9
- methyl: CCOC(=O)CC(C)(C)C; CCO[C]=O + [CH2]C(C)(C)C; 93.4
- aminomethyl: CC(C)(C)CC(=O)OCCN; [CH2]C(C)(C)C + NCCO[C]=O; 93.5
- ethyl: CCCOC(=O)CC(C)(C)C; CCCO[C]=O + [CH2]C(C)(C)C; 93.6
- isopropyl: CC(C)COC(=O)CC(C)(C)C; CC(C)CO[C]=O + [CH2]C(C)(C)C; 93.7
- tert-butyl: CC(C)(C)COC(=O)CC(C)(C)C; CC(C)(C)CO[C]=O + [CH2]C(C)(C)C; 93.7
- H: COC(=O)CC(C)(C)C; CO[C]=O + [CH2]C(C)(C)C; 93.8
- vinyl: C=CCOC(=O)CC(C)(C)C; C=CCO[C]=O + [CH2]C(C)(C)C; 93.8
- cyclopropyl: CC(C)(C)CC(=O)OCC1CC1; [CH2]C(C)(C)C + O=[C]OCC1CC1; 93.8
- dihydroxyboryl: CC(C)(C)CC(=O)OCB(O)O; [CH2]C(C)(C)C + O=[C]OCB(O)O; 94.0
- fluoro: CC(C)(C)CC(=O)OCF; [CH2]C(C)(C)C + O=[C]OCF; 94.2
- 2-oxopropyl: CC(=O)CCOC(=O)CC(C)(C)C; CC(=O)CCO[C]=O + [CH2]C(C)(C)C; 94.3
- carbamoyl: CC(C)(C)CC(=O)OCC(N)=O; [CH2]C(C)(C)C + NC(=O)CO[C]=O; 94.4
- phenyl: CC(C)(C)CC(=O)OCc1ccccc1; [CH2]C(C)(C)C + O=[C]OCc1ccccc1; 94.4
- benzyl: CC(C)(C)CC(=O)OCCc1ccccc1; [CH2]C(C)(C)C + O=[C]OCCc1ccccc1; 94.4
- hydroxymethyl: CC(C)(C)CC(=O)OCCO; [CH2]C(C)(C)C + O=[C]OCCO; 94.5
- methylthio: CSCOC(=O)CC(C)(C)C; CSCO[C]=O + [CH2]C(C)(C)C; 94.6
- ethynyl: C#CCOC(=O)CC(C)(C)C; C#CCO[C]=O + [CH2]C(C)(C)C; 94.6
- acetoxy: CC(=O)OCOC(=O)CC(C)(C)C; CC(=O)OCO[C]=O + [CH2]C(C)(C)C; 94.6
- hydroxy: CC(C)(C)CC(=O)OCO; [CH2]C(C)(C)C + O=[C]OCO; 94.8
- acetamido: CC(=O)NCOC(=O)CC(C)(C)C; CC(=O)NCO[C]=O + [CH2]C(C)(C)C; 94.9
- mercapto: CC(C)(C)CC(=O)OCS; [CH2]C(C)(C)C + O=[C]OCS; 95.0
- chloro: CC(C)(C)CC(=O)OCCl; [CH2]C(C)(C)C + O=[C]OCCl; 95.2
- bromo: CC(C)(C)CC(=O)OCBr; [CH2]C(C)(C)C + O=[C]OCBr; 95.6
- trifluoromethyl: CC(C)(C)CC(=O)OCC(F)(F)F; [CH2]C(C)(C)C + O=[C]OCC(F)(F)F; 95.8
- acetyl: CC(=O)COC(=O)CC(C)(C)C; CC(=O)CO[C]=O + [CH2]C(C)(C)C; 96.2
- methoxycarbonyl: COC(=O)COC(=O)CC(C)(C)C; COC(=O)CO[C]=O + [CH2]C(C)(C)C; 96.3
- formyl: CC(C)(C)CC(=O)OCC=O; [CH2]C(C)(C)C + O=[C]OCC=O; 96.3
- carboxy: CC(C)(C)CC(=O)OCC(=O)O; [CH2]C(C)(C)C + O=[C]OCC(=O)O; 96.4
- methylsulfonyl: CC(C)(C)CC(=O)OCS(C)(=O)=O; [CH2]C(C)(C)C + CS(=O)(=O)CO[C]=O; 96.4
- cyano: CC(C)(C)CC(=O)OCC#N; [CH2]C(C)(C)C + N#CCO[C]=O; 96.6
- nitro: CC(C)(C)CC(=O)OC[N+](=O)[O-]; [CH2]C(C)(C)C + O=[C]OC[N+](=O)[O-]; 98.2

- vinyl: C=CC(C)CC(F)(F)F; C=C[CH]CC(F)(F)F + [CH3]; 74.6
- phenyl: CC(CC(F)(F)F)c1ccccc1; [CH3] + FC(F)(F)C[CH]c1ccccc1; 76.9
- ethynyl: C#CC(C)CC(F)(F)F; C#C[CH]CC(F)(F)F + [CH3]; 77.9
- dimethylamino: CC(CC(F)(F)F)N(C)C; [CH3] + CN(C)[CH]CC(F)(F)F; 79.5
- formyl: CC(C=O)CC(F)(F)F; [CH3] + O=C[CH]CC(F)(F)F; 80.7
- methylthio: CSC(C)CC(F)(F)F; CS[CH]CC(F)(F)F + [CH3]; 81.4
- acetyl: CC(=O)C(C)CC(F)(F)F; CC(=O)[CH]CC(F)(F)F + [CH3]; 81.8
- cyano: CC(C#N)CC(F)(F)F; [CH3] + N#C[CH]CC(F)(F)F; 82.3
- amino: CC(N)CC(F)(F)F; [CH3] + N[CH]CC(F)(F)F; 82.6
- acetamido: CC(=O)NC(C)CC(F)(F)F; CC(=O)N[CH]CC(F)(F)F + [CH3]; 83.3
- mercapto: CC(S)CC(F)(F)F; [CH3] + FC(F)(F)C[CH]S; 83.4
- carboxy: CC(CC(F)(F)F)C(=O)O; [CH3] + O=C(O)[CH]CC(F)(F)F; 83.8
- methoxycarbonyl: COC(=O)C(C)CC(F)(F)F; COC(=O)[CH]CC(F)(F)F + [CH3]; 84.1
- carbamoyl: CC(CC(F)(F)F)C(N)=O; [CH3] + NC(=O)[CH]CC(F)(F)F; 84.3
- methoxy: COC(C)CC(F)(F)F; CO[CH]CC(F)(F)F + [CH3]; 85.2
- cyclopropyl: CC(CC(F)(F)F)C1CC1; [CH3] + FC(F)(F)C[CH]C1CC1; 86.3
- tert-butyl: CC(CC(F)(F)F)C(C)(C)C; [CH3] + CC(C)(C)[CH]CC(F)(F)F; 86.6
- isopropyl: CC(C)C(C)CC(F)(F)F; CC(C)[CH]CC(F)(F)F + [CH3]; 86.8
- hydroxy: CC(O)CC(F)(F)F; [CH3] + O[CH]CC(F)(F)F; 87.5
- ethyl: CCC(C)CC(F)(F)F; CC[CH]CC(F)(F)F + [CH3]; 87.6
- methyl: CC(C)CC(F)(F)F; [CH3] + C[CH]CC(F)(F)F; 88.0
- benzyl: CC(Cc1ccccc1)CC(F)(F)F; [CH3] + FC(F)(F)C[CH]Cc1ccccc1; 88.3
- chloro: CC(Cl)CC(F)(F)F; [CH3] + FC(F)(F)C[CH]Cl; 88.5
- phosphono: CC(CC(F)(F)F)P(=O)(O)O; [CH3] + O=P(O)(O)[CH]CC(F)(F)F; 88.5
- nitro: CC(CC(F)(F)F)[N+](=O)[O-]; [CH3] + O=[N+]([O-])[CH]CC(F)(F)F; 88.9
- hydroxymethyl: CC(CO)CC(F)(F)F; [CH3] + OC[CH]CC(F)(F)F; 89.2
- aminomethyl: CC(CN)CC(F)(F)F; [CH3] + NC[CH]CC(F)(F)F; 89.3
- bromo: CC(Br)CC(F)(F)F; [CH3] + FC(F)(F)C[CH]Br; 89.4
- acetoxy: CC(=O)OC(C)CC(F)(F)F; CC(=O)O[CH]CC(F)(F)F + [CH3]; 89.6
- methylsulfonyl: CC(CC(F)(F)F)S(C)(=O)=O; [CH3] + CS(=O)(=O)[CH]CC(F)(F)F; 90.3
- H: CCCC(F)(F)F; [CH3] + [CH2]CC(F)(F)F; 90.7
- phosphonooxy: CC(CC(F)(F)F)OP(=O)(O)O; [CH3] + O=P(O)(O)O[CH]CC(F)(F)F; 90.7
- trifluoromethyl: CC(CC(F)(F)F)C(F)(F)F; [CH3] + FC(F)(F)[CH]CC(F)(F)F; 91.8
- fluoro: CC(F)CC(F)(F)F; [CH3] + F[CH]CC(F)(F)F; 92.4

Proton affinity:

substituent: molecule; product; proton affinity (kcal/mol)
- cyano: COCC(=O)OCC#N; COCC(=O)[OH+]CC#N; 174.2
- nitro: COCC(=O)OC[N+](=O)[O-]; COCC(=O)[OH+]C[N+](=O)[O-]; 174.4
- trifluoromethyl: COCC(=O)OCC(F)(F)F; COCC(=O)[OH+]CC(F)(F)F; 177.9
- fluoro: COCC(=O)OCF; COCC(=O)[OH+]CF; 178.9
- chloro: COCC(=O)OCCl; COCC(=O)[OH+]CCl; 180.7
- bromo: COCC(=O)OCBr; COCC(=O)[OH+]CBr; 180.7
- methylsulfonyl: COCC(=O)OCS(C)(=O)=O; COCC(=O)[OH+]CS(C)(=O)=O; 181.2
- mercapto: COCC(=O)OCS; COCC(=O)[OH+]CS; 184.6
- H: COCC(=O)OC; COCC(=O)[OH+]C; 184.7
- hydroxy: COCC(=O)OCO; COCC(=O)[OH+]CO; 184.8
- 4-cyanophenyl: COCC(=O)OCc1ccc(C#N)cc1; COCC(=O)[OH+]Cc1ccc(C#N)cc1; 185.2
- ethynyl: C#CCOC(=O)COC; C#CC[OH+]C(=O)COC; 185.5
- formyl: COCC(=O)OCC=O; COCC(=O)[OH+]CC=O; 186.1
- carboxy: COCC(=O)OCC(=O)O; COCC(=O)[OH+]CC(=O)O; 186.3
- 4-pyridyl: COCC(=O)OCc1ccncc1; COCC(=O)[OH+]Cc1ccncc1; 186.6
- methoxy: COCOC(=O)COC; COC[OH+]C(=O)COC; 186.7
- chloromethyl: COCC(=O)OCCCl; COCC(=O)[OH+]CCCl; 186.9
- methyl: CCOC(=O)COC; CC[OH+]C(=O)COC; 188.4
- vinyl: C=CCOC(=O)COC; C=CC[OH+]C(=O)COC; 189.2
- propynyl: CC#CCOC(=O)COC; CC#CC[OH+]C(=O)COC; 189.6
- methylthio: COCC(=O)OCSC; COCC(=O)[OH+]CSC; 189.7
- ethyl: CCCOC(=O)COC; CCC[OH+]C(=O)COC; 189.9
- acetoxy: COCC(=O)OCOC(C)=O; COCC(=O)[OH+]COC(C)=O; 190.0
- methoxycarbonyl: COCC(=O)OCC(=O)OC; COCC(=O)[OH+]CC(=O)OC; 190.2
- isopropyl: COCC(=O)OCC(C)C; COCC(=O)[OH+]CC(C)C; 190.4
- hydroxymethyl: COCC(=O)OCCO; COCC(=O)[OH+]CCO; 191.3
- acetyl: COCC(=O)OCC(C)=O; COCC(=O)[OH+]CC(C)=O; 191.3
- cyclopropyl: COCC(=O)OCC1CC1; COCC(=O)[OH+]CC1CC1; 191.6
- tert-butyl: COCC(=O)OCC(C)(C)C; COCC(=O)[OH+]CC(C)(C)C; 191.9
- allyl: C=CCCOC(=O)COC; C=CCC[OH+]C(=O)COC; 192.0
- phenyl: COCC(=O)OCc1ccccc1; COCC(=O)[OH+]Cc1ccccc1; 192.3
- benzyl: COCC(=O)OCCc1ccccc1; COCC(=O)[OH+]CCc1ccccc1; 194.2